## Geometry and vibrations (computed, isolated molecules, Å, at the energy minimum)

### CN(C)c1ccc(OC(=O)[C@H]2C[C@H]3SCC[C@@H]3[C@@H]2Br)nn1, C14H18BrN3O2S

39
CN(C)c1ccc(OC(=O)[C@H]2C[C@H]3SCC[C@@H]3[C@@H]2Br)nn1 C14H18BrN3O2S
C -3.6337 -3.3224 3.0080
N -3.2759 -3.7756 1.6744
C -3.0888 -5.2002 1.4966
C -2.5711 -2.9165 0.8739
C -1.9745 -3.3453 -0.3369
C -1.3392 -2.4028 -1.0968
C -1.3329 -1.0998 -0.6006
O -0.7589 -0.0758 -1.3410
C 0.5573 0.1602 -1.0893
O 1.2387 -0.5494 -0.4034
C 0.9795 1.4394 -1.7575
C 0.3387 2.6536 -0.9964
C 1.5001 3.6288 -0.9191
S 1.5952 4.8880 0.3728
C 3.4147 4.6482 0.5818
C 3.8781 3.6124 -0.4563
C 2.6778 2.7137 -0.6426
C 2.5133 1.6305 -1.6913
Br 3.2095 2.1787 -3.4373
N -1.8696 -0.7378 0.5341
N -2.4880 -1.6468 1.2895
H -4.3419 -4.0318 3.4281
H -4.0923 -2.3418 2.9516
H -2.7621 -3.2494 3.6647
H -3.3917 -5.5124 0.4986
H -2.0521 -5.5125 1.6625
H -3.7220 -5.7204 2.2090
H -2.0129 -4.3747 -0.6543
H -0.8556 -2.6404 -2.0322
H 0.6306 1.4136 -2.7874
H 0.0322 2.3555 0.0074
H -0.5344 3.0327 -1.5193
H 1.6427 4.1044 -1.8919
H 3.9159 5.6046 0.4609
H 3.5867 4.2892 1.5944
H 4.1215 4.0997 -1.4005
H 4.7635 3.0850 -0.1032
H 2.4686 2.2097 0.3112
H 3.0331 0.7078 -1.4624

Frequencies (harmonic, cm-1): 5, 14, 31, 40, 47, 84, 91, 98, 111, 132, 138, 143, 166, 193, 207, 239, 254, 284, 323, 366, 372, 404, 429, 445, 476, 502, 522, 532, 544, 560, 632, 645, 660, 697, 735, 747, 751, 801, 828, 838, 842, 851, 888, 916, 969, 974, 976, 979, 992, 1007, 1043, 1059, 1087, 1088, 1095, 1123, 1130, 1135, 1141, 1165, 1180, 1192, 1198, 1204, 1218, 1230, 1247, 1253, 1281, 1288, 1292, 1297, 1302, 1309, 1352, 1369, 1372, 1375, 1403, 1416, 1448, 1462, 1488, 1493, 1502, 1504, 1508, 1510, 1518, 1544, 1599, 1644, 1810, 2987, 2999, 3017, 3047, 3059, 3064, 3074, 3089, 3106, 3110, 3113, 3134, 3139, 3145, 3156, 3168, 3213, 3232
Zero-point energy: 820.7 kJ/mol
Entropy at 298.15 K (vibrations below 60 cm^-1 counted as 60): 633.0 J/(mol K)
Rotational constants (GHz): 0.466, 0.091, 0.081

### C1CC[C@H]2CCNCC[C@@H]2CSC1, C11H21NS

34
C1CC[C@H]2CCNCC[C@@H]2CSC1 C11H21NS
C -2.3847 -2.3176 -0.4888
C -1.4718 -2.1039 0.7163
C -0.1145 -1.4781 0.3907
C -0.1419 0.0635 0.3853
C 0.4551 0.6248 1.6819
C 1.9469 0.3832 1.8786
N 2.6872 0.6461 0.6545
C 2.4419 1.9616 0.0792
C 1.0965 2.0377 -0.6803
C 0.4452 0.6729 -0.9078
C -0.6413 0.8287 -1.9693
S -1.4258 -0.6781 -2.5981
C -2.6947 -1.1030 -1.3632
H -3.3378 -2.7146 -0.1281
H -1.9521 -3.0897 -1.1296
H -1.3245 -3.0789 1.1856
H -1.9839 -1.4845 1.4601
H 0.2313 -1.8533 -0.5728
H 0.6178 -1.8129 1.1275
H -1.1917 0.3753 0.4129
H 0.2587 1.6973 1.7340
H -0.0767 0.1837 2.5295
H 2.2822 1.0110 2.7179
H 2.1318 -0.6545 2.1593
H 3.6758 0.5283 0.8220
H 3.2528 2.1514 -0.6229
H 2.4814 2.7587 0.8358
H 1.2717 2.5088 -1.6497
H 0.3962 2.6899 -0.1538
H 1.2103 -0.0017 -1.2933
H -1.4273 1.5030 -1.6187
H -0.2135 1.2770 -2.8679
H -3.5841 -1.3184 -1.9546
H -2.9166 -0.2138 -0.7725

Frequencies (harmonic, cm-1): 56, 82, 134, 156, 198, 208, 232, 260, 298, 306, 309, 352, 392, 403, 412, 462, 483, 594, 632, 659, 754, 765, 778, 802, 831, 849, 861, 881, 896, 918, 935, 954, 980, 1022, 1044, 1058, 1066, 1091, 1108, 1113, 1129, 1145, 1161, 1194, 1210, 1222, 1238, 1259, 1268, 1270, 1283, 1288, 1310, 1324, 1327, 1332, 1350, 1357, 1381, 1385, 1395, 1401, 1404, 1409, 1427, 1456, 1469, 1482, 1485, 1497, 1497, 1498, 1505, 1515, 1526, 2944, 2949, 3000, 3010, 3019, 3022, 3031, 3035, 3041, 3049, 3057, 3059, 3061, 3068, 3070, 3077, 3083, 3089, 3090, 3102, 3550
Zero-point energy: 820.3 kJ/mol
Entropy at 298.15 K (vibrations below 60 cm^-1 counted as 60): 457.5 J/(mol K)
Rotational constants (GHz): 1.171, 0.507, 0.392

### CC(=N)NC(C)=O, C4H8N2O

15
CC(=N)NC(C)=O C4H8N2O
C 0.4962 1.8808 -0.6348
C -0.6647 1.1506 -0.0359
N -1.8102 1.6383 0.2376
N -0.5167 -0.2071 0.2694
C 0.5666 -1.0336 0.0799
C 0.3179 -2.4669 0.4831
O 1.6237 -0.6693 -0.3897
H 0.7878 1.4302 -1.5802
H 0.2138 2.9189 -0.7896
H 1.3658 1.8236 0.0146
H -1.8368 2.6216 -0.0096
H -1.3512 -0.6061 0.6670
H 0.0295 -3.0298 -0.4039
H 1.2452 -2.8837 0.8628
H -0.4669 -2.5675 1.2292

Frequencies (harmonic, cm-1): 20, 59, 124, 219, 222, 363, 410, 525, 534, 598, 653, 674, 841, 864, 994, 1016, 1057, 1060, 1074, 1154, 1256, 1396, 1404, 1443, 1475, 1476, 1478, 1497, 1520, 1706, 1775, 3058, 3063, 3134, 3146, 3154, 3167, 3518, 3615
Zero-point energy: 327.4 kJ/mol
Entropy at 298.15 K (vibrations below 60 cm^-1 counted as 60): 370.3 J/(mol K)
Rotational constants (GHz): 5.269, 1.839, 1.386

### COC(=O)c1ccc(NC(C)=O)nc1, C9H10N2O3

24
COC(=O)c1ccc(NC(C)=O)nc1 C9H10N2O3
C 3.4267 1.6180 3.4044
O 2.5965 1.3758 2.2632
C 1.6628 0.4302 2.4516
O 1.5236 -0.1687 3.4895
C 0.8322 0.2092 1.2463
C -0.1883 -0.7386 1.2903
C -0.9695 -0.9608 0.1724
C -0.6835 -0.2051 -0.9695
N -1.3775 -0.3256 -2.1716
C -2.4410 -1.1422 -2.4737
C -2.9651 -0.9784 -3.8788
O -2.9400 -1.9153 -1.6826
N 0.2885 0.7085 -1.0319
C 1.0263 0.9060 0.0582
H 4.1145 2.3985 3.1017
H 2.8232 1.9412 4.2482
H 3.9643 0.7140 3.6774
H -0.3545 -1.2906 2.2041
H -1.7679 -1.6817 0.1580
H -1.0243 0.2854 -2.8891
H -2.2352 -0.5443 -4.5583
H -3.8421 -0.3332 -3.8478
H -3.2752 -1.9526 -4.2438
H 1.8057 1.6504 -0.0183

Frequencies (harmonic, cm-1): 19, 38, 56, 74, 107, 111, 156, 179, 184, 275, 315, 318, 368, 421, 423, 488, 518, 582, 595, 646, 655, 716, 748, 799, 826, 874, 888, 976, 986, 1004, 1021, 1022, 1044, 1059, 1143, 1155, 1186, 1226, 1240, 1275, 1314, 1326, 1338, 1406, 1419, 1477, 1479, 1496, 1496, 1505, 1509, 1560, 1628, 1650, 1767, 1781, 3058, 3067, 3136, 3150, 3164, 3181, 3206, 3210, 3261, 3624
Zero-point energy: 490.0 kJ/mol
Entropy at 298.15 K (vibrations below 60 cm^-1 counted as 60): 490.1 J/(mol K)
Rotational constants (GHz): 2.698, 0.277, 0.252

### CC(F)(F)c1nsc(N)c1S(=O)(=O)NC#N, C6H6F2N4O2S2

22
CC(F)(F)c1nsc(N)c1S(=O)(=O)NC#N C6H6F2N4O2S2
C 1.6828 1.1535 2.1554
C 1.8721 0.5803 0.7809
F 1.6452 1.5571 -0.1663
F 3.1585 0.2097 0.6156
C 0.9804 -0.6039 0.4570
N 1.5050 -1.7910 0.5880
S 0.3810 -2.9464 0.2161
C -0.8874 -1.8434 -0.1534
N -2.1125 -2.2506 -0.5218
C -0.3946 -0.5531 0.0484
S -1.3537 0.8538 -0.2491
O -1.0880 1.8665 0.7068
O -2.6785 0.4108 -0.5315
N -0.7929 1.5003 -1.6948
C -0.8923 0.7163 -2.7872
N -1.0196 0.0239 -3.7076
H 2.3685 1.9888 2.2765
H 0.6599 1.4939 2.2805
H 1.9128 0.3833 2.8873
H -2.7787 -1.5491 -0.8018
H -2.2509 -3.1986 -0.8147
H 0.0827 1.9976 -1.5841

Frequencies (harmonic, cm-1): 40, 48, 82, 86, 139, 153, 156, 210, 221, 241, 259, 272, 306, 327, 338, 363, 371, 375, 424, 453, 480, 500, 514, 526, 538, 588, 615, 631, 651, 670, 737, 804, 816, 842, 921, 969, 1015, 1096, 1143, 1181, 1199, 1220, 1241, 1336, 1373, 1417, 1422, 1443, 1492, 1499, 1520, 1556, 1646, 2300, 3069, 3157, 3179, 3552, 3566, 3718
Zero-point energy: 364.9 kJ/mol
Entropy at 298.15 K (vibrations below 60 cm^-1 counted as 60): 520.6 J/(mol K)
Rotational constants (GHz): 0.555, 0.451, 0.335

### COC(=O)CC#CCC(=O)O, C7H8O4

19
COC(=O)CC#CCC(=O)O C7H8O4
C 0.1350 -0.7260 3.5931
O 0.5853 -1.4043 2.4094
C 0.3111 -0.7715 1.2699
O -0.2692 0.2824 1.2030
C 0.8283 -1.5592 0.0810
C 0.5354 -0.8373 -1.1467
C 0.2172 -0.1130 -2.0549
C -0.2448 0.8875 -3.0042
C -0.9514 2.0815 -2.3526
O -1.3777 2.9734 -3.0314
O -1.0735 2.0942 -1.0250
H 0.6129 0.2464 3.6689
H -0.9427 -0.5959 3.5618
H 0.4242 -1.3646 4.4185
H 0.3613 -2.5442 0.0956
H 1.8984 -1.7179 0.2153
H -0.9486 0.4621 -3.7180
H 0.5828 1.2954 -3.5830
H -0.6842 1.3111 -0.6009

Frequencies (harmonic, cm-1): 36, 42, 61, 85, 149, 159, 171, 191, 259, 344, 366, 396, 419, 535, 559, 587, 647, 714, 741, 828, 873, 910, 954, 968, 1030, 1172, 1186, 1212, 1220, 1226, 1234, 1257, 1320, 1336, 1384, 1458, 1461, 1483, 1498, 1508, 1790, 1830, 2332, 3066, 3073, 3075, 3107, 3118, 3159, 3190, 3640
Zero-point energy: 379.0 kJ/mol
Entropy at 298.15 K (vibrations below 60 cm^-1 counted as 60): 453.2 J/(mol K)
Rotational constants (GHz): 2.577, 0.503, 0.424